**Electron affinities of radicals, computed (isolated molecules, 298.15 K, from a machine-learned potential, ±2 kJ/mol)**

radical,anion,electron affinity (kJ/mol)
O=C1[CH]CC(B(O)O)N1,O=C1[CH-]CC(B(O)O)N1,164
[O]B(O)C1CCC(=O)N1,O=C1CCC(B([O-])O)N1,313
O=C1CCC(B(O)O)[N]1,O=C1CCC(B(O)O)[N-]1,277
N#C[C](O)C=CC(=O)C1CO1,N#C[C-](O)C=CC(=O)C1CO1,294
N#CC([O])C=CC(=O)C1CO1,N#CC([O-])C=CC(=O)C1CO1,326
N#CC(O)C=CC(=O)[C]1CO1,N#CC(O)C=CC(=O)[C-]1CO1,256